# Conformers, calculated (gas phase, atoms numbered as in the SMILES, hydrogens last, from a machine-learned potential, ±0.4 kJ/mol)

## C1CC[C@@H]2CCC[C@H]3CCCC[C@@H]3[C@@H]2CC1

conformer: shape, relative energy (kJ/mol)
1: C7 on C8 equatorial; C14 on C13 equatorial, 0.0
2: C7 on C8 equatorial; C14 on C13 equatorial, 19.7
3: C7 on C8 equatorial; C14 on C13 equatorial, 23.4

## C1CC[C@@H]2CCC[C@@H]3CCCS[C@H]3[C@@H]2SC1

1: C7 on C8 equatorial; C14 on C13 equatorial, 0.0
2: C7 on C8 equatorial; C14 on C13 equatorial, 7.0
3: C7 on C8 equatorial; C14 on C13 equatorial, 18.5
4: differs in other angles, 24.8
5: differs in other angles, 25.3